One bond to hydrogen stretched or pressed, calculated positions (bohr) and forces (hartree/bohr, ±0.00018). Atoms in the order of the SMILES, hydrogens last

molecule	bond	relaxed length (bohr)	length (bohr)	force on H, away from its neighbour (hartree/bohr)	energy above the relaxed shape (hartree)
C#C/C=C\CN(C)C	C5–H12	2.079	1.829	0.1172	0.0128
C#CCC/C(O)=C\C=O	O6–H15	1.823	2.004	-0.0642	0.0065

# C#C/C=C\CN(C)C

atom x y z Fx Fy Fz
C1 -3.366 5.669 -0.966 0.0001 -0.0010 0.0002
C2 -3.817 3.485 -0.475 0.0004 0.0009 0.0000
C3 -4.428 0.916 0.069 -0.0008 -0.0001 -0.0002
C4 -2.781 -0.784 0.966 -0.0004 -0.0035 0.0012
C5 -0.072 -0.275 1.576 -0.0277 -0.1028 0.0265
N6 1.592 -2.059 0.298 0.0013 -0.0043 -0.0010
C7 1.608 -1.597 -2.410 -0.0003 0.0004 0.0005
C8 4.139 -1.857 1.294 -0.0006 -0.0001 0.0000
H9 -2.954 7.584 -1.391 0.0000 0.0002 0.0000
H10 -6.363 0.352 -0.286 0.0004 0.0002 0.0000
H11 -3.426 -2.700 1.287 -0.0003 0.0005 -0.0003
H12 0.349 1.459 1.174 0.0274 0.1108 -0.0265
H13 0.200 -0.522 3.610 -0.0007 -0.0019 0.0002
H14 -0.301 -1.741 -3.161 0.0002 -0.0001 0.0000
H15 2.786 -3.006 -3.337 0.0001 0.0001 -0.0001
H16 2.347 0.292 -2.872 0.0002 0.0003 -0.0006
H17 4.949 0.038 1.013 0.0006 0.0003 0.0000
H18 4.134 -2.270 3.310 0.0000 0.0000 0.0000
H19 5.354 -3.223 0.351 0.0002 0.0001 0.0000

# C#CCC/C(O)=C\C=O

atom x y z Fx Fy Fz
C1 5.306 2.316 2.388 0.0007 -0.0001 0.0012
C2 3.913 1.988 0.613 -0.0006 -0.0002 -0.0005
C3 2.194 1.465 -1.488 -0.0003 -0.0002 -0.0004
C4 0.715 -1.015 -1.147 -0.0006 -0.0001 -0.0003
C5 -1.129 -0.920 0.995 0.0038 0.0005 0.0008
O6 -0.153 -0.780 3.345 0.0609 0.0132 -0.0019
C7 -3.669 -1.027 0.780 -0.0014 0.0000 -0.0002
C8 -5.092 -1.197 -1.572 0.0008 0.0003 0.0009
O9 -4.272 -1.036 -3.718 0.0002 -0.0001 -0.0008
H10 6.552 2.659 3.925 -0.0002 0.0000 -0.0003
H11 0.877 3.033 -1.715 -0.0001 0.0001 0.0001
H12 3.295 1.339 -3.223 0.0001 0.0001 0.0000
H13 2.049 -2.547 -0.784 0.0000 -0.0001 0.0002
H14 -0.315 -1.415 -2.874 0.0002 0.0001 -0.0003
H15 1.799 -0.338 3.239 -0.0629 -0.0132 0.0014
H16 -4.761 -1.004 2.508 0.0000 -0.0001 0.0000
H17 -7.136 -1.484 -1.287 -0.0005 0.0000 0.0001